Proton affinities (computed, isolated molecules, 298.15 K, from a machine-learned potential, ±0.02 eV)

CN(C)CC#CCCN

{"ion_formed": "C[NH+](C)CC#CCCN", "atom": "N", "proton_affinity_ev": 10.089}
{"ion_formed": "CN(C)CC#CCC[NH3+]", "atom": "N", "proton_affinity_ev": 9.901}

CN(C)CC#CCS

{"ion_formed": "C[NH+](C)CC#CCS", "atom": "N", "proton_affinity_ev": 9.869}
{"ion_formed": "CN(C)CC#CC[SH2+]", "atom": "S", "proton_affinity_ev": 8.180}